Isomers (calculated, gas phase, 298.15 K)

C7H11NO5 (±2 kJ/mol):

isomer	enthalpy above the lowest of these (kJ/mol)
CC(=O)COC(=O)NCOC(C)=O	0
COC(=O)COC(=O)CNC(C)=O	11
CO/C(CC(=O)O)=N/CCC(=O)O	21
COC(=O)/C=N/OC(=O)CCCO	251
CC(=O)O[C@H]1CCC[C@H]([N+](=O)[O-])O1	308
COC(=O)[C@H]1CCC[C@H]([N+](=O)[O-])O1	343

C6H9ClN4OS (±2 kJ/mol):

isomer	enthalpy above the lowest of these (kJ/mol)
CC(=O)NCNNc1cc(Cl)ns1	0
C=C[C@](S)(NN)c1onc(Cl)c1N	235

C7H5F3N2O2 (±1 kJ/mol):

isomer	enthalpy above the lowest of these (kJ/mol)
O/N=C/c1cnccc1OC(F)(F)F	0
O/N=C\c1cnccc1OC(F)(F)F	9